## Conformers (calculated, gas phase, atoms numbered as in the SMILES, hydrogens last, from a machine-learned potential, ±0.4 kJ/mol)

### CC(C)OB(O)[C@@H]1CC[C@@H](NC(=O)Nc2cncnn2)C1

conformer,shape,ΔE (kJ/mol)
1,C1-C2-O4-B5 85°; C2-O4-B5-O6 0°; O4-B5-O6-H29 179°; O4-B5-C7-C8 55°; C9-C10-N11-C12 -165°; hydrogen bond N11-H···N20 1.94 Å,0.00
2,C1-C2-O4-B5 -85°; C2-O4-B5-O6 -2°; O4-B5-O6-H29 -179°; O4-B5-C7-C8 31°; C9-C10-N11-C12 66°; hydrogen bond N11-H···N20 1.94 Å,1.65
3,C1-C2-O4-B5 -121°; C2-O4-B5-O6 -178°; O4-B5-O6-H29 1°; O4-B5-C7-C8 56°; C9-C10-N11-C12 -132°; hydrogen bond N11-H···N20 1.92 Å,7.78
4,C1-C2-O4-B5 -82°; C2-O4-B5-O6 -2°; O4-B5-O6-H29 0°; O4-B5-C7-C8 -173°; C9-C10-N11-C12 65°; hydrogen bond N11-H···N20 1.94 Å,15.26
5,C1-C2-O4-B5 -82°; C2-O4-B5-O6 -3°; O4-B5-O6-H29 1°; O4-B5-C7-C8 37°; C9-C10-N11-C12 -169°,17.18

### CC(C)OB(O)[C@@H]1CC[C@H](NC(=O)Nc2cncnn2)C1

conformer,shape,ΔE (kJ/mol)
1,C1-C2-O4-B5 121°; C2-O4-B5-O6 178°; O4-B5-O6-H29 -3°; O4-B5-C7-C8 -59°; C9-C10-N11-C12 -178°; hydrogen bond N11-H···N20 1.91 Å,0.00
2,C1-C2-O4-B5 164°; C2-O4-B5-O6 -6°; O4-B5-O6-H29 -178°; O4-B5-C7-C8 117°; C9-C10-N11-C12 85°; hydrogen bond N11-H···O4 2.20 Å,8.16
3,C1-C2-O4-B5 153°; C2-O4-B5-O6 -2°; O4-B5-O6-H29 -179°; O4-B5-C7-C8 51°; C9-C10-N11-C12 144°; hydrogen bond N11-H···O4 2.15 Å,8.55
4,C1-C2-O4-B5 -152°; C2-O4-B5-O6 -1°; O4-B5-O6-H29 178°; O4-B5-C7-C8 84°; C9-C10-N11-C12 165°; hydrogen bond N11-H···O4 2.16 Å,11.43
5,C1-C2-O4-B5 -64°; C2-O4-B5-O6 1°; O4-B5-O6-H29 179°; O4-B5-C7-C8 -135°; C9-C10-N11-C12 164°,24.04

### CC(C)OB(O)[C@@H]1CC[C@@H]2[C@@H](CCCS[C@@H]2O)C[C@@H]1C=O

conformer,shape,ΔE (kJ/mol)
1,C1-C2-O4-B5 154°; C2-O4-B5-O6 -2°; O4-B5-O6-H29 -178°; O4-B5-C7-C8 167°; S15-C16-O17-H44 57°,0.00
2,C1-C2-O4-B5 -86°; C2-O4-B5-O6 5°; O4-B5-O6-H29 -4°; O4-B5-C7-C8 167°; S15-C16-O17-H44 59°,0.44
3,C1-C2-O4-B5 -70°; C2-O4-B5-O6 10°; O4-B5-O6-H29 -5°; O4-B5-C7-C8 173°; S15-C16-O17-H44 50°,7.92
4,C1-C2-O4-B5 -123°; C2-O4-B5-O6 170°; O4-B5-O6-H29 1°; O4-B5-C7-C8 -61°; S15-C16-O17-H44 58°,8.59
5,C1-C2-O4-B5 -158°; C2-O4-B5-O6 9°; O4-B5-O6-H29 -4°; O4-B5-C7-C8 169°; S15-C16-O17-H44 -82°,10.61

### CC(C)OB(O)[C@@H]1CC[C@@H]2[C@H](CCCS[C@@H]2O)C[C@H]1C=O

conformer,shape,ΔE (kJ/mol)
1,C1-C2-O4-B5 -60°; C2-O4-B5-O6 -7°; O4-B5-O6-H29 176°; O4-B5-C7-C8 82°; S15-C16-O17-H44 -48°,0.00
2,C1-C2-O4-B5 -157°; C2-O4-B5-O6 178°; O4-B5-O6-H29 0°; O4-B5-C7-C8 -112°; S15-C16-O17-H44 -49°,3.34
3,C1-C2-O4-B5 -88°; C2-O4-B5-O6 5°; O4-B5-O6-H29 -179°; O4-B5-C7-C8 -165°; S15-C16-O17-H44 -46°,5.38
4,C1-C2-O4-B5 64°; C2-O4-B5-O6 -1°; O4-B5-O6-H29 179°; O4-B5-C7-C8 109°; S15-C16-O17-H44 -48°,12.36

### CC(C)OB(O)[C@@H]1CN[C@@](S)(NS(=O)(=O)c2nnc(F)s2)O1

conformer,shape,ΔE (kJ/mol)
1,C1-C2-O4-B5 84°; C2-O4-B5-O6 3°; O4-B5-O6-H30 179°; O4-B5-C7-C8 -58°; N9-C10-S11-H35 74°; hydrogen bond O6-H···O22 2.22 Å,0.00
2,C1-C2-O4-B5 155°; C2-O4-B5-O6 -4°; O4-B5-O6-H30 177°; O4-B5-C7-C8 11°; N9-C10-S11-H35 69°,17.90
3,C1-C2-O4-B5 157°; C2-O4-B5-O6 -9°; O4-B5-O6-H30 1°; O4-B5-C7-C8 90°; N9-C10-S11-H35 -73°,30.12
4,C1-C2-O4-B5 157°; C2-O4-B5-O6 -7°; O4-B5-O6-H30 1°; O4-B5-C7-C8 44°; N9-C10-S11-H35 -62°,34.80

### CC(C)OB(O)C[P@@](C)c1ccc(F)c(C(=O)Oc2csnn2)c1

conformer,shape,ΔE (kJ/mol)
1,C1-C2-O4-B5 87°; C2-O4-B5-O6 4°; O4-B5-O6-H32 -177°; O4-B5-C7-P8 121°; B5-C7-P8-C9 -158°,0.00
2,C1-C2-O4-B5 -145°; C2-O4-B5-O6 175°; O4-B5-O6-H32 0°; O4-B5-C7-P8 -129°; B5-C7-P8-C9 -69°,7.10
3,C1-C2-O4-B5 83°; C2-O4-B5-O6 2°; O4-B5-O6-H32 179°; O4-B5-C7-P8 81°; B5-C7-P8-C9 70°,12.15
4,C1-C2-O4-B5 111°; C2-O4-B5-O6 180°; O4-B5-O6-H32 0°; O4-B5-C7-P8 75°; B5-C7-P8-C9 69°,13.55
5,C1-C2-O4-B5 -157°; C2-O4-B5-O6 4°; O4-B5-O6-H32 1°; O4-B5-C7-P8 102°; B5-C7-P8-C9 80°,18.72